# Bond strengths, calculated (gas phase, 298.15 K, machine-learned potential, ±1.9 kJ/mol)

## CSc1cnc(O)cn1

bond  radicals formed          bond dissociation enthalpy (kJ/mol)
C-S   [CH3] + Oc1cnc([S])cn1   294.4
C-S   C[S] + Oc1cn[c]cn1       354.8
O-H   CSc1cnc([O])cn1 + [H]    372.3
C-H   [CH2]Sc1cnc(O)cn1 + [H]  395.7
C-H   CSc1[c]nc(O)cn1 + [H]    453.8
C-H   CSc1cnc(O)[c]n1 + [H]    454.0
C-O   CSc1cn[c]cn1 + [OH]      476.5

## NCC1COC(CO)C1

bond  radicals formed           bond dissociation enthalpy (kJ/mol)
C-C   [CH2]N + OCC1C[CH]CO1     336.6
C-C   NCC1C[CH]OC1 + [CH2]O     352.8
C-N   [NH2] + [CH2]C1COC(CO)C1  357.0
C-H   N[CH]C1COC(CO)C1 + [H]    384.9
C-H   NCC1CO[C](CO)C1 + [H]     390.3
C-H   NCC1[CH]OC(CO)C1 + [H]    392.4
C-H   NCC1COC([CH]O)C1 + [H]    398.0
C-H   NC[C]1COC(CO)C1 + [H]     404.7
C-O   [CH2]C1CC(CN)CO1 + [OH]   405.8
C-H   NCC1[CH]C(CO)OC1 + [H]    415.4
N-H   [NH]CC1COC(CO)C1 + [H]    417.1
O-H   NCC1COC(C[O])C1 + [H]     448.6

## CCc1cc(SC)on1

bond  radicals formed           bond dissociation enthalpy (kJ/mol)
C-S   CCc1cc([S])on1 + [CH3]    275.0
C-C   [CH3] + [CH2]c1cc(SC)on1  340.3
C-H   C[CH]c1cc(SC)on1 + [H]    376.8
C-S   CCc1c[c]on1 + C[S]        384.8
C-H   [CH2]Sc1cc(CC)no1 + [H]   399.3
C-H   [CH2]Cc1cc(SC)on1 + [H]   426.0
C-C   [CH2]C + CSc1c[c]no1      453.2
C-H   CCc1[c]c(SC)on1 + [H]     507.7

## ON=CC(F)(F)F

bond  radicals formed       bond dissociation enthalpy (kJ/mol)
N-O   [OH] + [N]=CC(F)(F)F  267.4
O-H   [O]N=CC(F)(F)F + [H]  354.8
C-C   [CH]=NO + F[C](F)F    417.3
C-H   ON=[C]C(F)(F)F + [H]  452.3
C-F   ON=C[C](F)F + [F]     477.7

## CO[SiH2]Cl

bond   radicals formed       bond dissociation enthalpy (kJ/mol)
Si-H   CO[SiH]Cl + [H]       390.1
C-O    [CH3] + [O][SiH2]Cl   400.2
C-H    [CH2]O[SiH2]Cl + [H]  409.3
Cl-Si  CO[SiH2] + [Cl]       484.3
O-Si   C[O] + [SiH2]Cl       491.4

## COC(C)CCS

bond  radicals formed       bond dissociation enthalpy (kJ/mol)
C-S   [CH2]CC(C)OC + [SH]   315.3
C-O   [CH3] + CC([O])CCS    349.5
C-C   C[CH]OC + [CH2]CS     356.3
C-C   [CH2]C(C)OC + [CH2]S  356.3
C-C   CO[CH]CCS + [CH3]     360.9
S-H   COC(C)CC[S] + [H]     362.6
C-O   C[O] + C[CH]CCS       363.4
C-H   COC(C)C[CH]S + [H]    397.1
C-H   [CH2]OC(C)CCS + [H]   399.1
C-H   CO[C](C)CCS + [H]     399.4
C-H   COC(C)[CH]CS + [H]    414.4
C-H   [CH2]C(CCS)OC + [H]   426.5

## O=C(CCO)C[N+](=O)[O-]

bond  radicals formed                   bond dissociation enthalpy (kJ/mol)
C-N   [CH2]C(=O)CCO + O=[N+][O-]        213.2
C-C   O=[C]CCO + [CH2][N+](=O)[O-]      338.2
C-C   [CH2]C(=O)C[N+](=O)[O-] + [CH2]O  344.2
C-C   O=[C]C[N+](=O)[O-] + [CH2]CO      367.6
C-H   O=C([CH]CO)C[N+](=O)[O-] + [H]    391.1
C-O   [CH2]CC(=O)C[N+](=O)[O-] + [OH]   399.9
C-H   O=C(C[CH]O)C[N+](=O)[O-] + [H]    401.3
C-H   O=C([CH][N+](=O)[O-])CCO + [H]    402.1
O-H   [O]CCC(=O)C[N+](=O)[O-] + [H]     449.2

## O=C1CC(Cl)CO1

bond  radicals formed         bond dissociation enthalpy (kJ/mol)
C-Cl  O=C1C[CH]CO1 + [Cl]     342.6
C-H   O=C1CC(Cl)[CH]O1 + [H]  398.7
C-H   O=C1[CH]C(Cl)CO1 + [H]  402.2
C-H   O=C1C[C](Cl)CO1 + [H]   404.8